Calculated conformers of CCCNCN (gas phase, atoms numbered as in the SMILES, hydrogens last, from a machine-learned potential, ±0.1 kcal/mol)

| conformer | shape | ΔE (kcal/mol) |
| --- | --- | --- |
| 1 | C1-C2-C3-N4 -179°; C2-C3-N4-C5 -177°; C3-N4-C5-N6 -78°; N4-C5-N6-H17 70° | 0.00 |
| 2 | C1-C2-C3-N4 -178°; C2-C3-N4-C5 -177°; C3-N4-C5-N6 -176°; N4-C5-N6-H17 49° | 0.10 |
| 3 | C1-C2-C3-N4 -63°; C2-C3-N4-C5 -178°; C3-N4-C5-N6 -179°; N4-C5-N6-H17 50° | 0.27 |
| 4 | C1-C2-C3-N4 -58°; C2-C3-N4-C5 -59°; C3-N4-C5-N6 -170°; N4-C5-N6-H17 46° | 0.86 |
| 5 | C1-C2-C3-N4 178°; C2-C3-N4-C5 80°; C3-N4-C5-N6 -180°; N4-C5-N6-H17 -67° | 0.94 |